## Calculated heats of reaction (gas phase, 298.15 K, ±0.7 kcal/mol)

reaction,heat of reaction (kcal/mol)
CC(=O)N(F)C(=O)O + methanol (CO) = COC(=O)N(F)C(C)=O + water (O),-1.2
CC(=O)N(F)C(=O)O + water (O) = CC(=O)NF + O=C(O)O,-1.7
CC(=O)NC(=O)O + water (O) = acetamide (CC(N)=O) + O=C(O)O,3.1
CC(=O)NC(=O)O + methylamine (CN) = CNC(=O)NC(C)=O + water (O),-8.6
CC(=O)NN(C(=O)O)S(C)(=O)=O + chlorine (ClCl) = CC(=O)NN(C(=O)O)S(=O)(=O)CCl + hydrogen chloride (Cl),-20.4
CC(=O)NN(C(=O)O)S(C)(=O)=O + water (O) = CC(=O)NNS(C)(=O)=O + O=C(O)O,-1.8
CC(=O)NN(C(=O)O)c1ccccc1 + chlorine (ClCl) = O=C(CCl)NN(C(=O)O)c1ccccc1 + hydrogen chloride (Cl),-25.6
CC(=O)NN(C(=O)O)c1ccccc1 + chlorine (ClCl) = CC(=O)NN(C(=O)O)c1ccc(Cl)cc1 + hydrogen chloride (Cl),-29.1
CC(=O)NN(Cl)C(=O)O + water (O) = CC(=O)NNCl + O=C(O)O,-5.8
CC(=O)ON(C(=O)O)C(F)F + water (O) = CC(=O)ONC(F)F + O=C(O)O,-3.0
CC(=O)ON(C(=O)O)C(F)F + chlorine (ClCl) = O=C(CCl)ON(C(=O)O)C(F)F + hydrogen chloride (Cl),-21.5